## Computed electron affinities of radicals (gas phase, 298.15 K, machine-learned potential, ±0.02 eV)

{"radical": "CC(=O)[CH]C=CC(=O)CCC(=O)O", "anion": "CC(=O)[CH-]C=CC(=O)CCC(=O)O", "electron_affinity_ev": 3.143}
{"radical": "CC(=O)CC=CC(=O)[CH]CC(=O)O", "anion": "CC(=O)CC=CC(=O)[CH-]CC(=O)O", "electron_affinity_ev": 3.297}
{"radical": "CC(=O)CC=CC(=O)C[CH]C(=O)O", "anion": "CC(=O)CC=CC(=O)C[CH-]C(=O)O", "electron_affinity_ev": 2.435}
{"radical": "CC(=O)CC=CC(=O)CCC([O])=O", "anion": "CC(=O)CC=CC(=O)CCC(=O)[O-]", "electron_affinity_ev": 3.857}
{"radical": "O=C1[CH]CC(Cl)CC1Cl", "anion": "O=C1[CH-]CC(Cl)CC1Cl", "electron_affinity_ev": 2.328}
{"radical": "O=C1CCC(Cl)C[C]1Cl", "anion": "O=C1CCC(Cl)C[C-]1Cl", "electron_affinity_ev": 2.219}
{"radical": "O=C[CH]CS", "anion": "O=C[CH-]CS", "electron_affinity_ev": 2.119}
{"radical": "O=CCC[S]", "anion": "O=CCC[S-]", "electron_affinity_ev": 2.364}
{"radical": "C[N]c1nnc(NO)s1", "anion": "C[N-]c1nnc(NO)s1", "electron_affinity_ev": 2.341}
{"radical": "CNc1nnc([N]O)s1", "anion": "CNc1nnc([N-]O)s1", "electron_affinity_ev": 1.937}
{"radical": "CNc1nnc(N[O])s1", "anion": "CNc1nnc(N[O-])s1", "electron_affinity_ev": 1.517}
{"radical": "C=CC[N]C=CF", "anion": "C=CC[N-]C=CF", "electron_affinity_ev": 1.376}